Bond lengths and angles (calculated, gas phase, atoms numbered as in the SMILES, hydrogens last)

**CC(C)[C@@]12CCC[C@@H]1C[C@@H]1CCCCC[C@@H]12**

| bond | length (Å) |
| --- | --- |
| C1-C2 | 1.528 |
| C2-C3 | 1.528 |
| C2-C4 | 1.548 |
| C4-C5 | 1.544 |
| C5-C6 | 1.536 |
| C6-C7 | 1.547 |
| C7-C8 | 1.531 |
| C8-C9 | 1.524 |
| C9-C10 | 1.530 |
| C10-C11 | 1.525 |
| C11-C12 | 1.533 |
| C12-C13 | 1.526 |
| C13-C14 | 1.527 |
| C14-C15 | 1.538 |
| C15-C16 | 1.530 |
| C8-C4 | 1.546 |
| C16-C10 | 1.569 |
| C16-C4 | 1.552 |

| angle | value (degrees) |
| --- | --- |
| C1-C2-C3 | 108.7 |
| C1-C2-C4 | 112.8 |
| C3-C2-C4 | 114.0 |
| C2-C4-C5 | 109.5 |
| C2-C4-C8 | 112.9 |
| C2-C4-C16 | 113.6 |
| C5-C4-C8 | 100.7 |
| C5-C4-C16 | 114.2 |
| C8-C4-C16 | 105.2 |
| C4-C5-C6 | 105.5 |
| C5-C6-C7 | 105.9 |
| C6-C7-C8 | 105.6 |
| C7-C8-C9 | 115.2 |
| C7-C8-C4 | 106.5 |

**CC(C)[C@@]12CCC[C@@H]1C[C@H]1CCCCC[C@@H]12**

| bond | length (Å) |
| --- | --- |
| C1-C2 | 1.527 |
| C2-C3 | 1.528 |
| C2-C4 | 1.547 |
| C4-C5 | 1.549 |
| C5-C6 | 1.529 |
| C6-C7 | 1.524 |
| C7-C8 | 1.533 |
| C8-C9 | 1.523 |
| C9-C10 | 1.527 |
| C10-C11 | 1.542 |
| C11-C12 | 1.527 |
| C12-C13 | 1.528 |
| C13-C14 | 1.524 |
| C14-C15 | 1.523 |
| C15-C16 | 1.531 |
| C8-C4 | 1.567 |
| C16-C10 | 1.535 |
| C16-C4 | 1.563 |

| angle | value (degrees) |
| --- | --- |
| C1-C2-C3 | 108.5 |
| C1-C2-C4 | 113.9 |
| C3-C2-C4 | 113.6 |
| C2-C4-C5 | 112.6 |
| C2-C4-C8 | 110.8 |
| C2-C4-C16 | 110.0 |
| C5-C4-C8 | 104.3 |
| C5-C4-C16 | 113.9 |
| C8-C4-C16 | 104.8 |
| C4-C5-C6 | 106.0 |
| C5-C6-C7 | 102.4 |
| C6-C7-C8 | 104.2 |
| C7-C8-C9 | 114.1 |
| C7-C8-C4 | 106.1 |

**CC(C)[C@@]12CCC[C@@H]1C[C@H]1CCCCC[C@H]12**

| bond | length (Å) |
| --- | --- |
| C1-C2 | 1.527 |
| C2-C3 | 1.528 |
| C2-C4 | 1.541 |
| C4-C5 | 1.561 |
| C5-C6 | 1.535 |
| C6-C7 | 1.526 |
| C7-C8 | 1.529 |
| C8-C9 | 1.541 |
| C9-C10 | 1.533 |
| C10-C11 | 1.527 |
| C11-C12 | 1.529 |
| C12-C13 | 1.527 |
| C13-C14 | 1.525 |
| C14-C15 | 1.532 |
| C15-C16 | 1.535 |
| C8-C4 | 1.562 |
| C16-C10 | 1.539 |
| C16-C4 | 1.559 |

| angle | value (degrees) |
| --- | --- |
| C1-C2-C3 | 109.6 |
| C1-C2-C4 | 111.8 |
| C3-C2-C4 | 114.3 |
| C2-C4-C5 | 111.5 |
| C2-C4-C8 | 113.1 |
| C2-C4-C16 | 113.4 |
| C5-C4-C8 | 103.7 |
| C5-C4-C16 | 109.4 |
| C8-C4-C16 | 105.2 |
| C4-C5-C6 | 107.6 |
| C5-C6-C7 | 103.6 |
| C6-C7-C8 | 103.3 |
| C7-C8-C9 | 112.6 |
| C7-C8-C4 | 105.7 |

**O=C(O)Cc1cccc(/C=C\c2ccco2)c1**

| bond | length (Å) |
| --- | --- |
| O1=C2 | 1.202 |
| C2-O3 | 1.349 |
| C2-C4 | 1.510 |
| C4-C5 | 1.500 |
| C5:C6 | 1.392 |
| C6:C7 | 1.391 |
| C7:C8 | 1.388 |
| C8:C9 | 1.399 |
| C9-C10 | 1.471 |
| C10=C11 | 1.345 |
| C11-C12 | 1.447 |
| C12:C13 | 1.367 |
| C13:C14 | 1.426 |
| C14:C15 | 1.356 |
| C15:O16 | 1.354 |
| C9:C17 | 1.395 |
| C17:C5 | 1.392 |
| O16:C12 | 1.373 |

| angle | value (degrees) |
| --- | --- |
| O1-C2-O3 | 122.7 |
| O1-C2-C4 | 126.6 |
| O3-C2-C4 | 110.7 |
| C2-C4-C5 | 113.2 |
| C4-C5-C6 | 120.8 |
| C4-C5-C17 | 119.9 |
| C6-C5-C17 | 119.3 |
| C5-C6-C7 | 120.2 |
| C6-C7-C8 | 120.1 |
| C7-C8-C9 | 120.6 |
| C8-C9-C10 | 119.5 |
| C8-C9-C17 | 118.5 |
| C10-C9-C17 | 121.9 |
| C9-C10-C11 | 128.5 |

**CO[C@@H](N)C(=O)NCc1ccc(N)cc1**

| bond | length (Å) |
| --- | --- |
| C1-O2 | 1.423 |
| O2-C3 | 1.419 |
| C3-N4 | 1.429 |
| C3-C5 | 1.541 |
| C5=O6 | 1.222 |
| C5-N7 | 1.348 |
| N7-C8 | 1.455 |
| C8-C9 | 1.505 |
| C9:C10 | 1.396 |
| C10:C11 | 1.386 |
| C11:C12 | 1.398 |
| C12-N13 | 1.397 |
| C12:C14 | 1.395 |
| C14:C15 | 1.390 |
| C15:C9 | 1.392 |

| angle | value (degrees) |
| --- | --- |
| C1-O2-C3 | 113.5 |
| O2-C3-N4 | 113.5 |
| O2-C3-C5 | 110.4 |
| N4-C3-C5 | 108.9 |
| C3-C5-O6 | 122.0 |
| C3-C5-N7 | 113.4 |
| O6-C5-N7 | 124.5 |
| C5-N7-C8 | 121.6 |
| N7-C8-C9 | 112.2 |
| C8-C9-C10 | 120.5 |
| C8-C9-C15 | 121.2 |
| C10-C9-C15 | 118.3 |
| C9-C10-C11 | 120.9 |
| C10-C11-C12 | 120.6 |